**Calculated reaction enthalpies from bond strengths (isolated molecules, 298.15 K, bond dissociation enthalpies in kJ/mol, from a machine-learned potential, ±1.9 kJ/mol)**

CP(C)C(O)CO + hydrogen chloride (Cl) → OCC(O)Cl + CPC: ΔH 23 kJ/mol
  broken: C-P in CP(C)C(O)CO 280, Cl-H in hydrogen chloride (Cl) 431
  formed: C-Cl in OCC(O)Cl 353, P-H in CPC 335